Calculated reaction enthalpies from bond strengths (isolated molecules, 298.15 K, bond dissociation enthalpies in kJ/mol, ±2 kJ/mol)

CC(C)C1CCC(C(C)C)C1 + hydrogen chloride, Cl → CC(C)C1CCC(Cl)C1 + propane, CCC: ΔH 23.6 kJ/mol
  broken: C-C in CC(C)C1CCC(C(C)C)C1 352.3, Cl-H in hydrogen chloride, Cl 431.1
  formed: C-Cl in CC(C)C1CCC(Cl)C1 348.0, C-H in propane, CCC 411.8

CC(C)C1CCC(C(F)(F)F)C1 + hydrogen fluoride, F → fluorine, FF + CC(C)C1CCC(C(F)F)C1: ΔH 522.3 kJ/mol
  broken: F-C in CC(C)C1CCC(C(F)(F)F)C1 536.2, F-H in hydrogen fluoride, F 570.3
  formed: F-F in fluorine, FF 160.4, C-H in CC(C)C1CCC(C(F)F)C1 423.8